Electron affinities of radicals (calculated, isolated molecules, 298.15 K, ±2 kJ/mol):

radical	anion	electron affinity (kJ/mol)
COC(=O)COC(=O)C[NH]	COC(=O)COC(=O)C[NH-]	112
COC(=O)COC(=O)[CH]N	COC(=O)COC(=O)[CH-]N	119
CC(=O)Oc1cccc(C(=O)O[CH]C#N)c1	CC(=O)Oc1cccc(C(=O)O[CH-]C#N)c1	187
COC(=O)[CH]OC(=O)CN	COC(=O)[CH-]OC(=O)CN	194
[CH2]C(=O)Oc1cccc(C(=O)OCC#N)c1	[CH2-]C(=O)Oc1cccc(C(=O)OCC#N)c1	242
CS(=O)(=O)[C]1CC(C(F)(F)F)C(=O)O1	CS(=O)(=O)[C-]1CC(C(F)(F)F)C(=O)O1	254
[CH2]S(=O)(=O)C1CC(C(F)(F)F)C(=O)O1	[CH2-]S(=O)(=O)C1CC(C(F)(F)F)C(=O)O1	291
Fc1ccc2c(c1)[N]C(C1CC1)=N2	Fc1ccc2nc(C3CC3)[n-]c2c1	302
CS(=O)(=O)C1C[C](C(F)(F)F)C(=O)O1	CS(=O)(=O)C1C[C-](C(F)(F)F)C(=O)O1	318